Effects of one substituent, computed (isolated molecules, 298.15 K, ±2 kJ/mol)

Bond dissociation enthalpy:

substituent: molecule, product, bond dissociation enthalpy (kJ/mol)
- H: isobutane (CC(C)C), [CH3] + C[CH]C, 369.2
- cyano: CC(C)CC#N, [CH3] + C[CH]CC#N, 377.5
- mercapto: CC(C)CS, [CH3] + C[CH]CS, 365.3
- methyl: CCC(C)C, C[CH]CC + [CH3], 367.7
- hydroxymethyl: CC(C)CCO, [CH3] + C[CH]CCO, 366.7
- aminomethyl: CC(C)CCN, [CH3] + C[CH]CCN, 366.5
- carbamoyl: CC(C)CC(N)=O, [CH3] + C[CH]CC(N)=O, 370.4
- vinyl: C=CCC(C)C, C=CC[CH]C + [CH3], 371.7
- phenyl: CC(C)Cc1ccccc1, [CH3] + C[CH]Cc1ccccc1, 372.6
- bromo: CC(C)CBr, [CH3] + C[CH]CBr, 357.3
- ethynyl: C#CCC(C)C, C#CC[CH]C + [CH3], 375.0
- isopropyl: CC(C)CC(C)C, [CH3] + C[CH]CC(C)C, 366.8
- acetamido: CC(=O)NCC(C)C, C[CH]CNC(C)=O + [CH3], 373.2
- dimethylamino: CC(C)CN(C)C, [CH3] + C[CH]CN(C)C, 368.7
- methoxy: COCC(C)C, C[CH]COC + [CH3], 374.5
- nitro: CC(C)C[N+](=O)[O-], [CH3] + C[CH]C[N+](=O)[O-], 372.1
- methylthio: CSCC(C)C, C[CH]CSC + [CH3], 364.3
- carboxy: CC(C)CC(=O)O, [CH3] + C[CH]CC(=O)O, 371.3
- amino: CC(C)CN, [CH3] + C[CH]CN, 371.3
- fluoro: CC(C)CF, [CH3] + C[CH]CF, 372.4
- trifluoromethyl: CC(C)CC(F)(F)F, [CH3] + C[CH]CC(F)(F)F, 368.1
- methoxycarbonyl: COC(=O)CC(C)C, C[CH]CC(=O)OC + [CH3], 372.0
- acetoxy: CC(=O)OCC(C)C, C[CH]COC(C)=O + [CH3], 373.2
- chloro: CC(C)CCl, [CH3] + C[CH]CCl, 366.0
- methylsulfonyl: CC(C)CS(C)(=O)=O, [CH3] + C[CH]CS(C)(=O)=O, 360.4
- benzyl: CC(C)CCc1ccccc1, [CH3] + C[CH]CCc1ccccc1, 369.3
- hydroxy: CC(C)CO, [CH3] + C[CH]CO, 371.3
- tert-butyl: CC(C)CC(C)(C)C, [CH3] + C[CH]CC(C)(C)C, 358.2
- ethyl: CCCC(C)C, C[CH]CCC + [CH3], 367.7
- cyclopropyl: CC(C)CC1CC1, [CH3] + C[CH]CC1CC1, 369.1
- acetyl: CC(=O)CC(C)C, C[CH]CC(C)=O + [CH3], 370.5
- formyl: CC(C)CC=O, [CH3] + C[CH]CC=O, 369.8

Deprotonation enthalpy:

substituent: molecule, product, deprotonation enthalpy (kJ/mol)
- methoxycarbonyl: COC(=O)C1CN(C(F)(F)F)CCO1, COC(=O)[C-]1CN(C(F)(F)F)CCO1, 1520.7
- acetyl: CC(=O)C1CN(C(F)(F)F)CCO1, CC(=O)[C-]1CN(C(F)(F)F)CCO1, 1502.6
- methylsulfonyl: CS(=O)(=O)C1CN(C(F)(F)F)CCO1, CS(=O)(=O)[C-]1CN(C(F)(F)F)CCO1, 1513.5
- formyl: O=CC1CN(C(F)(F)F)CCO1, O=C[C-]1CN(C(F)(F)F)CCO1, 1487.8
- carbamoyl: NC(=O)C1CN(C(F)(F)F)CCO1, NC(=O)[C-]1CN(C(F)(F)F)CCO1, 1537.9
- nitro: O=[N+]([O-])C1CN(C(F)(F)F)CCO1, O=[N+]([O-])[C-]1CN(C(F)(F)F)CCO1, 1471.8
- cyano: N#CC1CN(C(F)(F)F)CCO1, N#C[C-]1CN(C(F)(F)F)CCO1, 1526.5
- carboxy: O=C(O)C1CN(C(F)(F)F)CCO1, O=C(O)[C-]1CN(C(F)(F)F)CCO1, 1507.9

Proton affinity:

substituent: molecule, product, proton affinity (kJ/mol)
- isopropyl: CC(C)N1CCOC(C2CC2)C1, CC(C)N1CC[OH+]C(C2CC2)C1, 854.3
- benzyl: c1ccc(CN2CCOC(C3CC3)C2)cc1, c1ccc(CN2CC[OH+]C(C3CC3)C2)cc1, 856.6
- nitro: O=[N+]([O-])N1CCOC(C2CC2)C1, O=[N+]([O-])N1CC[OH+]C(C2CC2)C1, 802.8
- formyl: O=CN1CCOC(C2CC2)C1, O=CN1CC[OH+]C(C2CC2)C1, 818.4
- methylthio: CSN1CCOC(C2CC2)C1, CSN1CC[OH+]C(C2CC2)C1, 836.4
- aminomethyl: NCN1CCOC(C2CC2)C1, NCN1CC[OH+]C(C2CC2)C1, 851.5
- tert-butyl: CC(C)(C)N1CCOC(C2CC2)C1, CC(C)(C)N1CC[OH+]C(C2CC2)C1, 861.6
- hydroxy: ON1CCOC(C2CC2)C1, ON1CC[OH+]C(C2CC2)C1, 843.2
- ethyl: CCN1CCOC(C2CC2)C1, CCN1CC[OH+]C(C2CC2)C1, 854.1
- acetoxy: CC(=O)ON1CCOC(C2CC2)C1, CC(=O)ON1CC[OH+]C(C2CC2)C1, 842.5
- amino: NN1CCOC(C2CC2)C1, NN1CC[OH+]C(C2CC2)C1, 836.2
- cyano: N#CN1CCOC(C2CC2)C1, N#CN1CC[OH+]C(C2CC2)C1, 797.4
- carboxy: O=C(O)N1CCOC(C2CC2)C1, O=C(O)N1CC[OH+]C(C2CC2)C1, 822.6
- chloro: ClN1CCOC(C2CC2)C1, ClN1CC[OH+]C(C2CC2)C1, 822.1
- ethynyl: C#CN1CCOC(C2CC2)C1, C#CN1CC[OH+]C(C2CC2)C1, 829.0
- trifluoromethyl: FC(F)(F)N1CCOC(C2CC2)C1, FC(F)(F)N1CC[OH+]C(C2CC2)C1, 816.9
- methylsulfonyl: CS(=O)(=O)N1CCOC(C2CC2)C1, CS(=O)(=O)N1CC[OH+]C(C2CC2)C1, 824.8
- vinyl: C=CN1CCOC(C2CC2)C1, C=CN1CC[OH+]C(C2CC2)C1, 839.3
- methyl: CN1CCOC(C2CC2)C1, CN1CC[OH+]C(C2CC2)C1, 850.9
- hydroxymethyl: OCN1CCOC(C2CC2)C1, OCN1CC[OH+]C(C2CC2)C1, 860.9
- H: C1COC(C2CC2)CN1, C1C[OH+]C(C2CC2)CN1, 844.6
- acetyl: CC(=O)N1CCOC(C2CC2)C1, CC(=O)N1CC[OH+]C(C2CC2)C1, 823.5
- methoxycarbonyl: COC(=O)N1CCOC(C2CC2)C1, COC(=O)N1CC[OH+]C(C2CC2)C1, 835.5
- cyclopropyl: C1CN(C2CC2)CC(C2CC2)O1, C1CN(C2CC2)CC(C2CC2)[OH+]1, 850.1
- mercapto: SN1CCOC(C2CC2)C1, SN1CC[OH+]C(C2CC2)C1, 833.3
- fluoro: FN1CCOC(C2CC2)C1, FN1CC[OH+]C(C2CC2)C1, 817.2
- bromo: BrN1CCOC(C2CC2)C1, BrN1CC[OH+]C(C2CC2)C1, 831.3
- dimethylamino: CN(C)N1CCOC(C2CC2)C1, CN(C)N1CC[OH+]C(C2CC2)C1, 853.6
- methoxy: CON1CCOC(C2CC2)C1, CON1CC[OH+]C(C2CC2)C1, 849.2
- phenyl: c1ccc(N2CCOC(C3CC3)C2)cc1, c1ccc(N2CC[OH+]C(C3CC3)C2)cc1, 847.1